# Calculated tautomeric equilibria (gas phase, 298.15 K, ±0.02 eV)

| tautomer A | tautomer B | ΔH (A to B) (eV) | ΔG (A to B) (eV) | B at equilibrium (%) |
| --- | --- | --- | --- | --- |
| CS(=O)c1cc(=O)[nH]c(=O)[nH]1 | CS(=O)c1cc(O)nc(O)n1 | 0.425 | 0.440 | <1 |
| CS(=O)c1cc(=O)[nH]c(=O)[nH]1 | CS(=O)C1=NC(O)=NC(=O)C1 | 1.342 | 1.318 | <1 |
| CS(=O)c1cc(=O)[nH]c(=O)[nH]1 | CS(=O)c1cc(O)nc(=O)[nH]1 | 0.502 | 0.507 | <1 |
| CS(=O)c1cc(=O)[nH]c(=O)[nH]1 | CS(=O)C1=NC(=O)N=C(O)C1 | 1.268 | 1.240 | <1 |
| CSc1cc(=O)[nH]c(=O)[nH]1 | CSC1=NC(=O)NC(=O)C1 | 0.346 | 0.322 | <1 |
| CSc1cc(=O)[nH]c(=O)[nH]1 | CSC1=NC(O)=NC(=O)C1 | 1.003 | 0.992 | <1 |
| CSc1cc(=O)[nH]c(=O)[nH]1 | CSc1cc(=O)[nH]c(O)n1 | 0.405 | 0.406 | <1 |
| CSc1cc(=O)[nH]c(=O)[nH]1 | CSc1cc(O)nc(O)n1 | 0.372 | 0.384 | <1 |
| Cc1cc(=O)[nH]c(=O)[nH]1 | Cc1cc(=O)nc(O)[nH]1 | 0.769 | 0.765 | <1 |
| Cc1cc(=O)[nH]c(=O)[nH]1 | C=C1CC(=O)NC(=O)N1 | 0.473 | 0.475 | <1 |
| Cc1cc(=O)[nH]c(=O)[nH]1 | Cc1cc(O)nc(=O)[nH]1 | 0.471 | 0.474 | <1 |
| Cc1cc(=O)[nH]c(=O)[nH]1 | Cc1cc(=O)[nH]c(O)n1 | 0.446 | 0.455 | <1 |